# Vibrations of O=[N+]([O-])c1ccc(/C=C\CCO)cc1, C10H11NO3 (calculated, isolated molecules, harmonic)

Harmonic vibrations (cm^-1): 37, 58, 73, 75, 118, 142, 215, 232, 296, 313, 359, 369, 417, 425, 475, 521, 548, 585, 636, 676, 718, 754, 779, 804, 860, 863, 875, 890, 916, 989, 1001, 1016, 1021, 1035, 1084, 1106, 1127, 1134, 1190, 1207, 1218, 1236, 1284, 1337, 1346, 1351, 1386, 1391, 1421, 1432, 1452, 1492, 1518, 1536, 1581, 1646, 1648, 1694, 3018, 3040, 3109, 3118, 3136, 3157, 3188, 3204, 3234, 3235, 3813
Zero-point energy: 521.3 kJ/mol
Entropy at 298.15 K (vibrations below 60 cm^-1 counted as 60): 473.7 J/(mol K)
Rotational constants (GHz): 1.600, 0.320, 0.279